Computed reaction thermochemistry (isolated molecules, 298.15 K, ±3 kJ/mol)

| reaction | heat of reaction (kJ/mol) | Gibbs energy of reaction (kJ/mol) |
| --- | --- | --- |
| CP(C)C(Cc1ccc(C#N)cc1)N=O + ClCl (chlorine) = CP(C)C(N=O)C(Cl)c1ccc(C#N)cc1 + Cl (hydrogen chloride) | -116.5 | -111.4 |
| CP(C)C(Cc1ccc(C#N)cc1)N=O + O[N+](=O)[O-] (nitric acid) = CP(C)C(Cc1ccc(C#N)cc1[N+](=O)[O-])N=O + O (water) | -105.0 | -95.9 |
| Sc1ccc(-c2ccccc2)[nH]1 + ClCl (chlorine) = Sc1[nH]c(-c2ccccc2)cc1Cl + Cl (hydrogen chloride) | -113.8 | -112.2 |
| Sc1ccc(-c2ccccc2)[nH]1 + O[N+](=O)[O-] (nitric acid) = O=[N+]([O-])c1cc(S)[nH]c1-c1ccccc1 + O (water) | -117.1 | -110.6 |
| CC(C)C(N)C(=O)OCS(C)(=O)=O + C (methane) = CC(C)C(C)N + CS(=O)(=O)COC=O | 48.3 | 38.5 |
| CC(C)C(N)C(=O)OCS(C)(=O)=O + ClCl (chlorine) = CC(C)C(N)(Cl)C(=O)OCS(C)(=O)=O + Cl (hydrogen chloride) | -134.1 | -128.1 |
| COC(=O)CC(=O)ON=CP(C)C + ClCl (chlorine) = COC(=O)C(Cl)C(=O)ON=CP(C)C + Cl (hydrogen chloride) | -90.0 | -86.8 |
| COC(=O)CC(=O)ON=CP(C)C + C (methane) = CCC(=O)OC + CP(C)C=NOC=O | 27.2 | 11.9 |
| O=C(O)Cc1cc(=O)c2ccccc2o1 + ClCl (chlorine) = O=C(O)C(Cl)c1cc(=O)c2ccccc2o1 + Cl (hydrogen chloride) | -93.0 | -89.8 |
| O=C(O)Cc1cc(=O)c2ccccc2o1 + C (methane) = CC(=O)O (acetic acid) + Cc1cc(=O)c2ccccc2o1 | -4.5 | -16.0 |
| CS(=O)(=O)N1CCOC(C2CC2)C1 + ClCl (chlorine) = CS(=O)(=O)N1CC(Cl)OC(C2CC2)C1 + Cl (hydrogen chloride) | -132.3 | -130.1 |
| CS(=O)(=O)N1CCOC(C2CC2)C1 + [H][H] (hydrogen) = CCCC1CN(S(C)(=O)=O)CCO1 | -152.1 | -120.1 |